Enthalpies of isomers of C18H33N3O2, calculated (isolated molecules, 298.15 K, ±1.4 kJ/mol)

isomer,ΔH relative to the lowest isomer listed (kJ/mol)
CN[C@@H]1[C@@H]2NC[C@@H](C(C)(C)C)C[C@@H]2C[C@H]2CCOC[C@@]21C(N)=O,27.4
CN[C@@H]1[C@@H]2NC[C@@H](C(C)(C)C)C[C@H]2C[C@H]2CCOC[C@@]21C(N)=O,0.0
CN[C@@H]1[C@@H]2NC[C@@H](C(C)(C)C)C[C@H]2C[C@@H]2CCOC[C@@]21C(N)=O,22.9
CN[C@@H]1[C@@H]2NC[C@H](C(C)(C)C)C[C@H]2C[C@@H]2CCOC[C@@]21C(N)=O,38.8